Calculated isomers (isolated molecules, 298.15 K)

C11H13NO3 (±0.011 eV)

{"isomer": "C/N=C(/COc1ccccc1)C(=O)OC", "delta_h_relative_to_the_lowest_isomer_listed_ev": 0.000}
{"isomer": "C/N=C(\\COc1ccccc1)C(=O)OC", "delta_h_relative_to_the_lowest_isomer_listed_ev": 0.033}

C8H13NOS (±0.02 eV)

{"isomer": "C=CN1CC[C@H](SC)CC1=O", "delta_h_relative_to_the_lowest_isomer_listed_ev": 0.000}
{"isomer": "CC(C)CSc1cc(O)c[nH]1", "delta_h_relative_to_the_lowest_isomer_listed_ev": 0.204}
{"isomer": "CS/C=C\\[C@H]1C[C@H]1NC(C)=O", "delta_h_relative_to_the_lowest_isomer_listed_ev": 0.890}
{"isomer": "C[S@](=O)C[C@H](C#N)C1CCC1", "delta_h_relative_to_the_lowest_isomer_listed_ev": 1.550}
{"isomer": "CC#CC/C(=N\\CSC)OC", "delta_h_relative_to_the_lowest_isomer_listed_ev": 2.169}
{"isomer": "C#CCCOC(=S)CN(C)C", "delta_h_relative_to_the_lowest_isomer_listed_ev": 2.639}

C12H13FO2 (±0.011 eV)

{"isomer": "COc1ccc(/C=C/[C@H](C=O)CF)cc1", "delta_h_relative_to_the_lowest_isomer_listed_ev": 0.000}
{"isomer": "COc1ccc(/C=C\\[C@H](C=O)CF)cc1", "delta_h_relative_to_the_lowest_isomer_listed_ev": 0.061}

C7H12F3NO (±0.01 eV)

{"isomer": "NC[C@H]1CCC[C@H]1OC(F)(F)F", "delta_h_relative_to_the_lowest_isomer_listed_ev": 0.000}
{"isomer": "NC[C@H]1CCC[C@@H]1OC(F)(F)F", "delta_h_relative_to_the_lowest_isomer_listed_ev": 0.029}

C13H19N5O3S (±0.04 eV)

{"isomer": "N#CN1NC[C@H](C(=O)N[C@H]2NCC[C@@H]3SCC[C@H]23)[C@@H]1C(=O)O", "delta_h_relative_to_the_lowest_isomer_listed_ev": 0.000}
{"isomer": "COC(=O)[C@](C[C@@H]1CNC[C@H]2CC[C@@H]12)(NC=O)c1nnsn1", "delta_h_relative_to_the_lowest_isomer_listed_ev": 0.838}
{"isomer": "CO[C@H](CC1(C(=O)/N=C/c2nncs2)CNCNC1)C(C)=O", "delta_h_relative_to_the_lowest_isomer_listed_ev": 1.440}
{"isomer": "CC(=O)[C@H]1C[C@H](/C=N\\O)[C@]2(OCc3nn[nH]n3)CCS[C@@H]2C1", "delta_h_relative_to_the_lowest_isomer_listed_ev": 2.424}
{"isomer": "CN[C@](C#N)(C#C[C@H]1CSCN(/C(=N/O)[N+](=O)[O-])C1)C(C)C", "delta_h_relative_to_the_lowest_isomer_listed_ev": 6.419}

C5H8O5S (±0.009 eV)

{"isomer": "CS(=O)(=O)[C@H]1C[C@@H](O)OC1=O", "delta_h_relative_to_the_lowest_isomer_listed_ev": 0.000}
{"isomer": "CS(=O)(=O)[C@H]1C[C@H](O)OC1=O", "delta_h_relative_to_the_lowest_isomer_listed_ev": 0.106}